## Tautomeric equilibria (computed, gas phase, 298.15 K, ±1.9 kJ/mol)

| tautomer A | tautomer B | ΔH (A to B) (kJ/mol) | ΔG (A to B) (kJ/mol) |
| --- | --- | --- | --- |
| OC(O)=CC#CCC1CC1 | O=C(O)CC#CCC1CC1 | -69.5 | -69.5 |